**Calculated conformers (gas phase, atoms numbered as in the SMILES, hydrogens last, ±0.1 kcal/mol)**

Cc1nc(CN)c[nH]1:

conformer	shape	relative energy (kcal/mol)
1	N3-C4-C5-N6 -58°; C4-C5-N6-H14 55°	0.00
2	N3-C4-C5-N6 -61°; C4-C5-N6-H14 168°	0.76

CN(C)C[C@H](O)CCO:

conformer	shape	relative energy (kcal/mol)
1	C1-N2-C4-C5 160°; N2-C4-C5-O6 -48°; C4-C5-O6-H19 32°; C4-C5-C7-C8 70°; C5-C7-C8-O9 72°; hydrogen bond O6-H···N2 2.09 Å; hydrogen bond O9-H···O6 1.97 Å	0.00
2	C1-N2-C4-C5 161°; N2-C4-C5-O6 -50°; C4-C5-O6-H19 33°; C4-C5-C7-C8 -179°; C5-C7-C8-O9 176°; hydrogen bond O6-H···N2 2.14 Å	1.67
3	C1-N2-C4-C5 71°; N2-C4-C5-O6 -167°; C4-C5-O6-H19 -77°; C4-C5-C7-C8 -71°; C5-C7-C8-O9 77°; hydrogen bond O9-H···N2 1.82 Å	1.90
4	C1-N2-C4-C5 160°; N2-C4-C5-O6 -52°; C4-C5-O6-H19 34°; C4-C5-C7-C8 61°; C5-C7-C8-O9 -80°; hydrogen bond O6-H···N2 2.14 Å	2.17
5	C1-N2-C4-C5 80°; N2-C4-C5-O6 31°; C4-C5-O6-H19 -15°; C4-C5-C7-C8 177°; C5-C7-C8-O9 -73°; hydrogen bond O6-H···N2 1.96 Å; hydrogen bond O9-H···O6 1.97 Å	2.35

CC[P@](C)c1nnc(C(F)(F)CCO)cc1C(=O)OC:

conformer	shape	relative energy (kcal/mol)
1	C1-C2-P3-C4 174°; C2-P3-C5-N6 15°; N7-C8-C9-F10 -73°; C8-C9-C12-C13 -73°; C9-C12-C13-O14 84°; hydrogen bond O14-H···N7 1.93 Å	0.00
2	C1-C2-P3-C4 -78°; C2-P3-C5-N6 13°; N7-C8-C9-F10 -73°; C8-C9-C12-C13 -73°; C9-C12-C13-O14 84°; hydrogen bond O14-H···N7 1.94 Å	0.70
3	C1-C2-P3-C4 178°; C2-P3-C5-N6 6°; N7-C8-C9-F10 154°; C8-C9-C12-C13 -178°; C9-C12-C13-O14 -178°	1.82
4	C1-C2-P3-C4 -76°; C2-P3-C5-N6 5°; N7-C8-C9-F10 69°; C8-C9-C12-C13 -74°; C9-C12-C13-O14 61°	1.83
5	C1-C2-P3-C4 -75°; C2-P3-C5-N6 99°; N7-C8-C9-F10 -169°; C8-C9-C12-C13 -63°; C9-C12-C13-O14 -174°	3.04

O/N=C/[C@H]1C[C@H]2CNCC[C@H]2CO1:

conformer	shape	relative energy (kcal/mol)
1	H14-O1-N2-C3 -179°; N2-C3-C4-C5 108°; C3 on C4 equatorial; C7 on C6 equatorial; C10 on C11 axial; C5 on C6 axial; C12 on C11 equatorial	0.00
2	H14-O1-N2-C3 179°; N2-C3-C4-C5 14°; C3 on C4 equatorial; C7 on C6 equatorial; C10 on C11 axial; C5 on C6 axial; C12 on C11 equatorial	0.14
3	H14-O1-N2-C3 179°; N2-C3-C4-C5 -118°; C3 on C4 equatorial; C7 on C6 equatorial; C10 on C11 axial; C5 on C6 axial; C12 on C11 equatorial	2.74
4	H14-O1-N2-C3 180°; N2-C3-C4-C5 1°	4.92
5	H14-O1-N2-C3 -178°; N2-C3-C4-C5 112°	5.34

O/N=C/[C@H]1C[C@H]2CNCC[C@@H]2CO1:

conformer	shape	relative energy (kcal/mol)
1	H14-O1-N2-C3 -178°; N2-C3-C4-C5 110°	0.00
2	H14-O1-N2-C3 179°; N2-C3-C4-C5 14°	0.29
3	H14-O1-N2-C3 -179°; N2-C3-C4-C5 5°	0.65
4	H14-O1-N2-C3 -180°; N2-C3-C4-C5 119°	2.03

O/N=C/[C@H]1C[C@@H]2CNCC[C@H]2CO1:

conformer	shape	relative energy (kcal/mol)
1	H14-O1-N2-C3 -180°; N2-C3-C4-C5 15°; C3 on C4 axial; C7 on C6 equatorial; C10 on C11 equatorial; C5 on C6 equatorial; C12 on C11 equatorial	0.00
2	H14-O1-N2-C3 179°; N2-C3-C4-C5 -128°; C3 on C4 axial; C7 on C6 equatorial; C10 on C11 equatorial; C5 on C6 equatorial; C12 on C11 equatorial	2.12
3	H14-O1-N2-C3 -179°; N2-C3-C4-C5 110°	3.86
4	H14-O1-N2-C3 178°; N2-C3-C4-C5 11°	4.26
5	H14-O1-N2-C3 -179°; N2-C3-C4-C5 111°	4.45